Calculated bond strengths (isolated molecules, 298.15 K, ±0.5 kcal/mol):

**O=CCOC(=O)NCCc1ccccc1**

bond: radicals formed | bond dissociation enthalpy (kcal/mol)
- C-C: [CH]=O + [CH2]OC(=O)NCCc1ccccc1 | 80.6
- C-O: [CH2]C=O + [O]C(=O)NCCc1ccccc1 | 79.8
- C-O: [O]CC=O + O=[C]NCCc1ccccc1 | 99.5
- C-N: O=[C]OCC=O + [NH]CCc1ccccc1 | 104.7
- C-N: [NH]C(=O)OCC=O + [CH2]Cc1ccccc1 | 98.3
- C-C: [CH2]NC(=O)OCC=O + [CH2]c1ccccc1 | 73.0
- C-C: [CH2]CNC(=O)OCC=O + [c]1ccccc1 | 104.2
- C-H: O=[C]COC(=O)NCCc1ccccc1 + [H] | 89.3
- C-H: O=C[CH]OC(=O)NCCc1ccccc1 + [H] | 88.9
- N-H: O=CCOC(=O)[N]CCc1ccccc1 + [H] | 108.0
- C-H: O=CCOC(=O)N[CH]Cc1ccccc1 + [H] | 94.1
- C-H: O=CCOC(=O)NC[CH]c1ccccc1 + [H] | 90.2
- C-H: O=CCOC(=O)NCCc1[c]cccc1 + [H] | 112.4
- C-H: O=CCOC(=O)NCCc1c[c]ccc1 + [H] | 112.2
- C-H: O=CCOC(=O)NCCc1cc[c]cc1 + [H] | 112.6

**CN(C)C(C)(C)CCc1ccccc1**

- C-N: [CH3] + C[N]C(C)(C)CCc1ccccc1 | 76.0
- C-N: C[N]C + C[C](C)CCc1ccccc1 | 74.0
- C-C: C[C](CCc1ccccc1)N(C)C + [CH3] | 79.5
- C-C: C[C](C)N(C)C + [CH2]Cc1ccccc1 | 80.4
- C-C: [CH2]C(C)(C)N(C)C + [CH2]c1ccccc1 | 77.1
- C-C: [CH2]CC(C)(C)N(C)C + [c]1ccccc1 | 102.5
- C-H: [CH2]N(C)C(C)(C)CCc1ccccc1 + [H] | 91.7
- C-H: [CH2]C(C)(CCc1ccccc1)N(C)C + [H] | 101.2
- C-H: CN(C)C(C)(C)[CH]Cc1ccccc1 + [H] | 98.5
- C-H: CN(C)C(C)(C)C[CH]c1ccccc1 + [H] | 87.8
- C-H: CN(C)C(C)(C)CCc1[c]cccc1 + [H] | 112.4
- C-H: CN(C)C(C)(C)CCc1c[c]ccc1 + [H] | 112.3
- C-H: CN(C)C(C)(C)CCc1cc[c]cc1 + [H] | 112.8

**OCC(O)CCCl**

- C-O: [OH] + [CH2]C(O)CCCl | 96.0
- C-C: [CH2]O + O[CH]CCCl | 85.0
- C-O: OC[CH]CCCl + [OH] | 97.9
- C-C: O[CH]CO + [CH2]CCl | 86.4
- C-C: [CH2]C(O)CO + [CH2]Cl | 89.4
- C-Cl: [CH2]CC(O)CO + [Cl] | 85.0
- O-H: [O]CC(O)CCCl + [H] | 105.6
- C-H: O[CH]C(O)CCCl + [H] | 95.0
- C-H: OC[C](O)CCCl + [H] | 94.0
- O-H: [O]C(CO)CCCl + [H] | 107.4
- C-H: OCC(O)[CH]CCl + [H] | 98.7
- C-H: OCC(O)C[CH]Cl + [H] | 97.8

**N#Cc1cccc(C(F)(F)F)c1**

- C-C: [C]#N + FC(F)(F)c1c[c]ccc1 | 132.5
- C-C: N#Cc1c[c]ccc1 + F[C](F)F | 109.4
- C-F: N#Cc1cccc([C](F)F)c1 + [F] | 118.6
- C-H: N#Cc1[c]ccc(C(F)(F)F)c1 + [H] | 115.0
- C-H: N#Cc1c[c]cc(C(F)(F)F)c1 + [H] | 114.1
- C-H: N#Cc1cc[c]c(C(F)(F)F)c1 + [H] | 114.6
- C-H: N#Cc1[c]c(C(F)(F)F)ccc1 + [H] | 116.1

**C=CCC(=O)c1cccc(S)c1**

- C-C: [CH]=C + [CH2]C(=O)c1cccc(S)c1 | 94.4
- C-C: [CH2]C=C + O=[C]c1cccc(S)c1 | 69.3
- C-C: C=CC[C]=O + Sc1c[c]ccc1 | 97.7
- C-S: C=CCC(=O)c1c[c]ccc1 + [SH] | 87.7
- C-H: [CH]=CCC(=O)c1cccc(S)c1 + [H] | 111.1
- C-H: C=[C]CC(=O)c1cccc(S)c1 + [H] | 108.0
- C-H: C=C[CH]C(=O)c1cccc(S)c1 + [H] | 80.6
- C-H: C=CCC(=O)c1[c]ccc(S)c1 + [H] | 112.4
- C-H: C=CCC(=O)c1c[c]cc(S)c1 + [H] | 112.9
- C-H: C=CCC(=O)c1cc[c]c(S)c1 + [H] | 113.5
- S-H: C=CCC(=O)c1cccc([S])c1 + [H] | 80.8
- C-H: C=CCC(=O)c1[c]c(S)ccc1 + [H] | 112.6

**N#CC1=NCCO1**

- C-C: [C]#N + [C]1=NCCO1 | 128.5
- C-H: N#CC1=N[CH]CO1 + [H] | 83.6
- C-H: N#CC1=NC[CH]O1 + [H] | 96.1